# Proton affinities (computed, isolated molecules, 298.15 K, ±0.5 kcal/mol)

## CC(C)(C)c1ncnn1C(=O)O

| ion formed | atom | proton affinity (kcal/mol) |
| --- | --- | --- |
| CC(C)(C)c1[nH+]cnn1C(=O)O | N | 213.6 |
| CC(C)(C)c1nc[nH+]n1C(=O)O | N | 203.9 |
| CC(C)(C)c1ncnn1C(O)=[OH+] | O | 190.5 |

## Cc1cccc(C(=O)C[N+](=O)[O-])c1

| ion formed | atom | proton affinity (kcal/mol) |
| --- | --- | --- |
| Cc1cccc(C(=[OH+])C[N+](=O)[O-])c1 | O | 202.2 |

## NCC(O)C(=O)OCC(=O)O

| ion formed | atom | proton affinity (kcal/mol) |
| --- | --- | --- |
| [NH3+]CC(O)C(=O)OCC(=O)O | N | 229.8 |

## CC(C)c1c(OC(F)(F)F)c2ccccc2c2cnccc12

| ion formed | atom | proton affinity (kcal/mol) |
| --- | --- | --- |
| CC(C)c1c(OC(F)(F)F)c2ccccc2c2c[nH+]ccc12 | N | 229.3 |
| CC(C)c1c([OH+]C(F)(F)F)c2ccccc2c2cnccc12 | O | 170.3 |

## CP(CF)c1nnc(Nc2cscc2OC(F)(F)F)s1

| ion formed | atom | proton affinity (kcal/mol) |
| --- | --- | --- |
| CP(CF)c1n[nH+]c(Nc2cscc2OC(F)(F)F)s1 | N | 223.5 |
| CP(CF)c1[nH+]nc(Nc2cscc2OC(F)(F)F)s1 | N | 223.2 |
| C[PH+](CF)c1nnc(Nc2cscc2OC(F)(F)F)s1 | P | 212.3 |
| CP(CF)c1nnc([NH2+]c2cscc2OC(F)(F)F)s1 | N | 196.4 |

## Cc1ccc(CCOO)cc1

| ion formed | atom | proton affinity (kcal/mol) |
| --- | --- | --- |
| Cc1ccc(CC[OH+]O)cc1 | O | 191.2 |
| Cc1ccc(CCO[OH2+])cc1 | O | 188.7 |

## COCC(=O)NCC1CC1

| ion formed | atom | proton affinity (kcal/mol) |
| --- | --- | --- |
| COCC(=[OH+])NCC1CC1 | O | 218.4 |

## CC(C)c1cccc(Br)n1

| ion formed | atom | proton affinity (kcal/mol) |
| --- | --- | --- |
| CC(C)c1cccc(Br)[nH+]1 | N | 222.1 |

## NC(CS)CS

| ion formed | atom | proton affinity (kcal/mol) |
| --- | --- | --- |
| [NH3+]C(CS)CS | N | 221.2 |

## CC(O)C(=O)OCC(F)(F)F

| ion formed | atom | proton affinity (kcal/mol) |
| --- | --- | --- |
| CC(O)C(=[OH+])OCC(F)(F)F | O | 193.9 |
| CC([OH2+])C(=O)OCC(F)(F)F | O | 186.9 |